**Isomers (calculated, gas phase, 298.15 K, from a machine-learned potential, ±1.1 kJ/mol)**

**C13H13F3O**

| isomer | enthalpy above the lowest of these (kJ/mol) |
| --- | --- |
| Cc1ccc(/C(=C/OC(F)(F)F)C2CC2)cc1 | 0.0 |
| Cc1ccc(/C(=C\OC(F)(F)F)C2CC2)cc1 | 3.9 |

**C14H17NO5**

| isomer | enthalpy above the lowest of these (kJ/mol) |
| --- | --- |
| CC(=O)[C@H](CNc1ccccc1)OC(=O)[C@@H]1CCOO1 | 0.0 |
| CC(=O)[C@H](CNc1ccccc1)OC(=O)[C@H]1CCOO1 | 5.8 |

**C11H12FNO2**

| isomer | enthalpy above the lowest of these (kJ/mol) |
| --- | --- |
| C/N=C(/CC(=O)O)Cc1ccc(F)cc1 | 0.0 |
| C/N=C(\CC(=O)O)Cc1ccc(F)cc1 | 4.1 |